Calculated positions (pm), relaxed molecules. Atoms in the order of the SMILES, hydrogens last

CC(=O)Oc1ccnc(OC(C)=O)n1:

Double bonds: C2=O3, C11=O13
Aromatic bonds: C5:C6, C5:N14, C6:C7, C7:N8, N8:C9, C9:N14

Angles: C1–C2–O3 127°, C1–C2–O4 109°, O3–C2–O4 124°, C2–O4–C5 120°, O4–C5–C6 123°, O4–C5–N14 113°, C6–C5–N14 123°, C5–C6–C7 115°, C6–C7–N8 123°, C7–N8–C9 115°, N8–C9–O10 116°, N8–C9–N14 129°, O10–C9–N14 115°, C9–O10–C11 115°, O10–C11–C12 110°, O10–C11–O13 123°, C12–C11–O13 127°, C5–N14–C9 115°

{"atoms": ["C", "C", "O", "O", "C", "C", "C", "N", "C", "O", "C", "C", "O", "N", "H", "H", "H", "H", "H", "H", "H", "H"],
 "positions": [[124.9, 354.7, -226.1], [157.1, 258.8, -116.2], [247.8, 266.5, -38.7], [64.9, 157.1, -115.8], [78.7, 52.2, -28.6], [200.0, -10.9, -3.7], [193.6, -120.1, 80.7], [79.5, -163.9, 135.2], [-27.2, -94.6, 101.6], [-145.5, -134.9, 158.6], [-217.6, -223.9, 83.5], [-344.0, -260.9, 154.2], [-180.4, -263.7, -23.0], [-35.5, 11.9, 23.3], [145.8, 306.9, -321.7], [186.2, 443.5, -215.2], [19.3, 379.9, -224.1], [292.7, 23.4, -46.3], [283.0, -175.3, 106.2], [-320.4, -301.9, 252.1], [-404.4, -171.6, 169.2], [-398.3, -333.3, 94.8]]}

C=C/C=C/C(=C)c1cccs1:

Double bonds: C1=C2, C3=C4, C5=C6
Aromatic bonds: C7:C8, C7:S11, C8:C9, C9:C10, C10:S11

Angles: C1–C2–C3 124°, C2–C3–C4 123°, C3–C4–C5 126°, C4–C5–C6 120°, C4–C5–C7 120°, C6–C5–C7 120°, C5–C7–C8 129°, C5–C7–S11 120°, C8–C7–S11 111°, C7–C8–C9 113°, C8–C9–C10 112°, C9–C10–S11 112°, C7–S11–C10 92°

C3=C4 E: C2 and C5 on opposite sides

{"atoms": ["C", "C", "C", "C", "C", "C", "C", "C", "C", "C", "S", "H", "H", "H", "H", "H", "H", "H", "H", "H", "H"],
 "positions": [[-154.4, 157.5, -317.3], [-182.1, 148.1, -186.6], [-102.5, 71.1, -93.3], [-132.0, 62.2, 37.7], [-59.3, -15.1, 138.0], [-112.8, -32.8, 260.3], [71.1, -74.6, 104.2], [177.4, -18.4, 38.2], [289.4, -105.2, 29.1], [266.1, -226.5, 87.5], [108.6, -235.2, 153.4], [-69.0, 106.6, -359.9], [-216.2, 215.8, -384.0], [-268.3, 200.2, -146.3], [-16.8, 18.2, -133.2], [-219.7, 114.5, 74.6], [-209.6, 9.0, 284.4], [-61.0, -88.3, 337.2], [175.7, 82.5, 0.0], [382.7, -78.8, -18.1], [332.6, -310.9, 94.2]]}